Geometry, calculated (gas phase, Å, at the energy minimum)

36
C9H18N6O2S
H -4.001 0.119 0.117
H 4.158 3.529 -0.304
H -2.868 -1.314 -1.677
H -1.179 3.074 -1.030
S 3.146 -0.952 0.685
H 1.107 -2.475 -1.331
C 3.183 0.818 0.551
C -0.685 -0.498 0.842
O 3.941 -1.288 1.814
H -1.009 -2.554 -2.339
C -1.877 -0.241 -0.089
C 0.228 -2.175 -0.764
H -0.909 0.701 -1.763
H -0.455 0.390 1.433
N 4.058 1.489 -0.182
C -2.071 -1.493 -0.954
H -3.322 -0.907 1.384
C -1.649 0.970 -1.008
H -2.389 -2.319 -0.298
N 2.334 1.622 1.230
H -1.928 2.550 0.470
H -0.043 -2.996 -0.082
H -2.584 1.143 -1.550
C -1.226 2.257 -0.311
H -0.961 -1.296 1.542
C -3.130 -0.036 0.756
N 1.613 -1.269 1.054
C 0.552 -0.953 0.083
H 1.407 -1.050 2.019
H -0.240 2.167 0.146
N 2.678 2.847 0.923
N -0.846 -1.813 -1.674
H 0.891 -0.153 -0.581
O 3.416 -1.449 -0.617
H -3.033 0.830 1.409
N 3.697 2.728 0.094
SMILES: CC[C@@]1(C)CNC[C@H](NS(=O)(=O)c2nn[nH]n2)C1

14
C5H6O3
O 0.171 -1.215 -3.360
H 1.625 0.421 1.948
C 0.254 -0.640 -2.305
C -0.281 0.134 2.142
O 0.970 0.583 2.630
C -0.891 -0.412 -1.403
C -0.661 0.853 0.875
H 2.078 -0.348 -2.503
O 1.416 -0.143 -1.832
H -0.281 -0.944 1.967
C -0.784 0.238 -0.267
H -0.780 1.929 0.924
H -1.000 0.356 2.927
H -1.835 -0.812 -1.743
SMILES: O=C(O)C=C=CCO

16
C6H8ClN
C 0.783 1.047 -0.661
C -0.460 0.940 1.604
C 0.008 -1.421 -0.286
H -0.421 1.896 2.117
H -0.930 -1.942 -0.098
C 0.799 -2.207 -1.236
H -1.240 1.836 -0.216
N 1.420 -2.812 -2.001
H -0.823 -0.010 -1.731
C -0.505 1.119 0.121
H 0.388 0.342 1.922
H 0.552 -1.393 0.657
C -0.252 -0.029 -0.814
H 0.933 1.740 -1.473
H 1.678 0.791 -0.110
Cl -1.930 0.103 2.204
SMILES: N#CC[C@@H]1C[C@@H]1CCl

16
C6H8ClN
C 1.723 0.313 1.663
Cl -2.239 1.943 -0.995
H 0.348 -1.021 2.464
C -0.050 0.362 -0.726
H 1.562 -1.148 -0.528
H -1.314 -0.848 0.590
C 0.495 -1.043 -0.656
N 2.812 0.668 1.503
C -0.302 -0.479 0.485
H -0.849 0.986 -2.623
H -1.820 -0.230 -1.773
H 0.026 -1.799 -1.268
C 0.343 -0.146 1.813
H -0.222 0.638 2.319
H 0.674 1.160 -0.618
C -1.187 0.645 -1.648
SMILES: N#CC[C@@H]1C[C@H]1CCl

28
C11H13FNOP
H -0.157 -1.745 -0.603
H 0.297 1.708 -3.730
H 0.939 -1.318 1.977
C -0.046 -0.875 1.992
C 2.303 0.588 -0.680
F -3.379 -1.647 3.139
H -1.702 1.886 0.954
C 0.911 1.215 -0.814
H 1.180 -1.565 -1.768
N 2.159 0.454 0.680
C -1.100 -1.564 2.585
H -0.958 -2.530 3.046
H 2.867 0.311 1.383
C -0.249 0.369 1.403
C 0.114 -1.406 -1.601
H -3.593 0.660 2.005
H 1.460 0.388 -3.470
P -0.372 0.351 -1.826
C -2.355 -0.988 2.572
C -2.595 0.248 1.996
H 0.972 2.242 -1.178
H 0.941 2.130 1.198
H -0.125 0.066 -4.212
O 3.198 0.306 -1.431
C 0.404 0.657 -3.464
C -1.531 0.923 1.415
H -0.449 -2.000 -2.322
C 0.867 1.136 0.753
SMILES: CP(C)[C@@H]1C(=O)N[C@@H]1c1ccc(F)cc1

28
C11H13FNOP
H 0.249 2.469 -2.976
P 1.403 1.909 -0.882
C 0.964 -2.996 2.157
O -1.987 1.635 -1.870
H 1.884 3.171 -2.888
H 0.077 0.825 1.417
C -1.100 -2.204 0.460
C 0.097 -3.920 1.603
C 0.082 0.623 -0.795
H 1.133 4.224 -0.262
H -1.591 -4.307 0.353
F 0.259 -5.219 1.899
C 1.281 2.289 -2.673
C -0.377 0.206 0.640
C 0.780 -1.652 1.850
H 1.447 -0.914 2.276
C -0.246 -1.245 1.001
H -1.904 -1.896 -0.195
H 0.363 -0.226 -1.417
H 1.687 1.457 -3.248
H -2.548 0.820 0.802
C -1.369 1.082 -0.998
C -0.936 -3.551 0.759
H 0.260 3.185 0.854
H 1.754 -3.327 2.814
N -1.714 0.663 0.259
C 0.487 3.349 -0.200
H -0.437 3.549 -0.743
SMILES: CP(C)[C@@H]1C(=O)N[C@H]1c1ccc(F)cc1